Tautomeric equilibria, calculated (gas phase, 298.15 K, ±0.4 kcal/mol)

tautomer A	tautomer B	ΔH (A to B) (kcal/mol)	ΔG (A to B) (kcal/mol)	B at equilibrium (%)
COCc1cc(C)[nH]n1	COCc1cc(C)n[nH]1	-0.3	0.0	52
CC(=O)N=COC(F)(F)F	C=C(O)N=COC(F)(F)F	14.2	14.8	<1
COC(=O)CC(N)CC(C)C	COC(O)=CC(N)CC(C)C	22.8	23.2	<1
CCCC(=O)CCC	CCC=C(O)CCC	11.2	10.5	<1